# Conformers, computed (gas phase, atoms numbered as in the SMILES, hydrogens last, ±0.1 kcal/mol)

## CO[C@H]1C[C@H]2[C@@H](CO)CCC[C@]23[C@@H]1CCC[C@@H]3C(C)(C)C

conformer,shape,relative energy (kcal/mol)
1,C1-O2-C3-C4 70°; C5-C6-C7-O8 -159°; C6-C7-O8-H32 59°; C16-C17-C18-C19 -54°,0.00
2,C1-O2-C3-C4 69°; C5-C6-C7-O8 -147°; C6-C7-O8-H32 -169°; C16-C17-C18-C19 175°,1.16
3,C1-O2-C3-C4 70°; C5-C6-C7-O8 -155°; C6-C7-O8-H32 60°; C16-C17-C18-C19 176°,1.42
4,C1-O2-C3-C4 69°; C5-C6-C7-O8 -43°; C6-C7-O8-H32 -59°; C16-C17-C18-C19 59°,2.14
5,C1-O2-C3-C4 70°; C5-C6-C7-O8 -80°; C6-C7-O8-H32 -60°; C16-C17-C18-C19 -83°,2.74

## CO[C@H]1C[C@@H]2[C@H](CO)CCC[C@]23[C@H]1CCC[C@H]3C(C)(C)C

conformer,shape,relative energy (kcal/mol)
1,C1-O2-C3-C4 79°; C5-C6-C7-O8 55°; C6-C7-O8-H32 59°; C16-C17-C18-C19 167°,0.00
2,C1-O2-C3-C4 79°; C5-C6-C7-O8 56°; C6-C7-O8-H32 177°; C16-C17-C18-C19 42°,0.19
3,C1-O2-C3-C4 81°; C5-C6-C7-O8 59°; C6-C7-O8-H32 -64°; C16-C17-C18-C19 43°,0.37
4,C1-O2-C3-C4 79°; C5-C6-C7-O8 169°; C6-C7-O8-H32 68°; C16-C17-C18-C19 -76°,0.80
5,C1-O2-C3-C4 80°; C5-C6-C7-O8 -73°; C6-C7-O8-H32 -175°; C16-C17-C18-C19 -76°,2.09

## CO[C@H]1C[C@H]2[C@H](NN)[C@H](Sc3cccnc3)[C@@H]2N1/C=N\O

conformer,shape,relative energy (kcal/mol)
1,C1-O2-C3-C4 73°; C5-C6-N7-N8 -166°; C6-N7-N8-H31 38°; C6-C9-S10-C11 -172°; C9-S10-C11-C12 103°,0.00
2,C1-O2-C3-C4 73°; C5-C6-N7-N8 -168°; C6-N7-N8-H31 33°; C6-C9-S10-C11 118°; C9-S10-C11-C12 77°,1.57
3,C1-O2-C3-C4 72°; C5-C6-N7-N8 -172°; C6-N7-N8-H31 35°; C6-C9-S10-C11 91°; C9-S10-C11-C12 60°,1.62
4,C1-O2-C3-C4 -64°; C5-C6-N7-N8 -169°; C6-N7-N8-H31 -155°; C6-C9-S10-C11 -171°; C9-S10-C11-C12 98°,1.90
5,C1-O2-C3-C4 73°; C5-C6-N7-N8 79°; C6-N7-N8-H31 32°; C6-C9-S10-C11 -176°; C9-S10-C11-C12 107°,1.91

## CO[C@H]1C[C@H]2[C@@H](NN)[C@H](Sc3cccnc3)[C@H]2N1/C=N/O

conformer,shape,relative energy (kcal/mol)
1,C1-O2-C3-C4 -178°; C5-C6-N7-N8 172°; C6-N7-N8-H31 -33°; C6-C9-S10-C11 -166°; C9-S10-C11-C12 111°; hydrogen bond N7-H···O2 2.23 Å,0.00
2,C1-O2-C3-C4 179°; C5-C6-N7-N8 179°; C6-N7-N8-H31 158°; C6-C9-S10-C11 -168°; C9-S10-C11-C12 167°; hydrogen bond N7-H···O2 2.17 Å,0.59
3,C1-O2-C3-C4 -178°; C5-C6-N7-N8 -74°; C6-N7-N8-H31 -151°; C6-C9-S10-C11 -170°; C9-S10-C11-C12 108°; hydrogen bond N7-H···O2 2.22 Å,0.63
4,C1-O2-C3-C4 179°; C5-C6-N7-N8 -176°; C6-N7-N8-H31 -81°; C6-C9-S10-C11 -51°; C9-S10-C11-C12 91°; hydrogen bond N7-H···O2 2.26 Å,0.85

## CO[C@H]1C[C@H]2[C@@H](NN)[C@@H](Sc3cccnc3)[C@H]2N1/C=N\O

conformer,shape,relative energy (kcal/mol)
1,C1-O2-C3-C4 88°; C5-C6-N7-N8 -178°; C6-N7-N8-H31 151°; C6-C9-S10-C11 -107°; C9-S10-C11-C12 -143°; hydrogen bond N7-H···O2 2.09 Å,0.00
2,C1-O2-C3-C4 73°; C5-C6-N7-N8 180°; C6-N7-N8-H31 -85°; C6-C9-S10-C11 173°; C9-S10-C11-C12 -109°,1.22
3,C1-O2-C3-C4 92°; C5-C6-N7-N8 -74°; C6-N7-N8-H31 92°; C6-C9-S10-C11 -89°; C9-S10-C11-C12 53°; hydrogen bond N7-H···O2 2.11 Å,2.37
4,C1-O2-C3-C4 91°; C5-C6-N7-N8 -81°; C6-N7-N8-H31 -147°; C6-C9-S10-C11 -174°; C9-S10-C11-C12 -127°; hydrogen bond N7-H···O2 2.01 Å,3.01
5,C1-O2-C3-C4 178°; C5-C6-N7-N8 56°; C6-N7-N8-H31 97°; C6-C9-S10-C11 -93°; C9-S10-C11-C12 -140°; hydrogen bond N8-H···O2 2.03 Å,5.88

## CO[C@H]1C[C@H]2[C@H](C[C@H]1CO)[C@@]1(C)CC[C@H]21

conformer,shape,relative energy (kcal/mol)
1,C1-O2-C3-C4 72°; C7-C8-C9-O10 54°; C8-C9-O10-H29 48°; O2 on C3 axial; C15 on C5 equatorial; C11 on C6 equatorial; C9 on C8 equatorial; hydrogen bond O10-H···O2 1.97 Å,0.00
2,C1-O2-C3-C4 83°; C7-C8-C9-O10 -174°; C8-C9-O10-H29 -176°; O2 on C3 axial; C15 on C5 equatorial; C11 on C6 equatorial; C9 on C8 equatorial,1.43
3,C1-O2-C3-C4 89°; C7-C8-C9-O10 -176°; C8-C9-O10-H29 68°; O2 on C3 axial; C15 on C5 equatorial; C11 on C6 equatorial; C9 on C8 equatorial,1.76
4,C1-O2-C3-C4 74°; C7-C8-C9-O10 -66°; C8-C9-O10-H29 171°; O2 on C3 axial; C15 on C5 equatorial; C11 on C6 equatorial; C9 on C8 equatorial,2.18
5,C1-O2-C3-C4 70°; C7-C8-C9-O10 -66°; C8-C9-O10-H29 71°; O2 on C3 axial; C15 on C5 equatorial; C11 on C6 equatorial; C9 on C8 equatorial,2.24